# Computed enthalpies of homolysis (isolated molecules, 298.15 K, from a machine-learned potential, ±2 kJ/mol)

## CC(CCCO)C(N)=O

| bond | radicals formed | enthalpy of homolysis (kJ/mol) |
| --- | --- | --- |
| N-H | CC(CCCO)C([NH])=O + hydrogen atom, [H] | 475 |
| O-H | CC(CCC[O])C(N)=O + hydrogen atom, [H] | 442 |
| C-H | [CH2]C(CCCO)C(N)=O + hydrogen atom, [H] | 431 |
| C-N | CC([C]=O)CCCO + amino radical, [NH2] | 422 |
| C-H | CC(C[CH]CO)C(N)=O + hydrogen atom, [H] | 413 |
| C-H | CC([CH]CCO)C(N)=O + hydrogen atom, [H] | 413 |
| C-O | [CH2]CCC(C)C(N)=O + hydroxyl radical, [OH] | 406 |
| C-H | CC(CC[CH]O)C(N)=O + hydrogen atom, [H] | 395 |
| C-C | [CH2]C(C)C(N)=O + [CH2]CO | 389 |
| C-H | C[C](CCCO)C(N)=O + hydrogen atom, [H] | 376 |
| C-C | [CH2]CC(C)C(N)=O + [CH2]O | 374 |
| C-C | C[CH]CCCO + N[C]=O | 371 |
| C-C | C[CH]C(N)=O + [CH2]CCO | 357 |
| C-C | methyl radical, [CH3] + NC(=O)[CH]CCCO | 343 |

## C=CN1CCC(NC(C)=O)CC1=O

| bond | radicals formed | enthalpy of homolysis (kJ/mol) |
| --- | --- | --- |
| C-H | C=[C]N1CCC(NC(C)=O)CC1=O + hydrogen atom, [H] | 470 |
| C-H | [CH]=CN1CCC(NC(C)=O)CC1=O + hydrogen atom, [H] | 469 |
| N-H | C=CN1CCC([N]C(C)=O)CC1=O + hydrogen atom, [H] | 451 |
| C-N | vinyl radical, [CH]=C + CC(=O)NC1CC[N]C(=O)C1 | 448 |
| C-H | C=CN1C[CH]C(NC(C)=O)CC1=O + hydrogen atom, [H] | 422 |
| C-H | [CH2]C(=O)NC1CCN(C=C)C(=O)C1 + hydrogen atom, [H] | 413 |
| C-N | C=CN1CCC([NH])CC1=O + acetyl radical, C[C]=O | 406 |
| C-N | C=CN1CC[CH]CC1=O + CC([NH])=O | 404 |
| C-H | C=CN1CC[C](NC(C)=O)CC1=O + hydrogen atom, [H] | 400 |
| C-H | C=CN1CCC(NC(C)=O)[CH]C1=O + hydrogen atom, [H] | 394 |
| C-H | C=CN1[CH]CC(NC(C)=O)CC1=O + hydrogen atom, [H] | 390 |
| C-C | C=CN1CCC(N[C]=O)CC1=O + methyl radical, [CH3] | 372 |

## CS(=O)(=O)OC[N+](=O)[O-]

| bond | radicals formed | enthalpy of homolysis (kJ/mol) |
| --- | --- | --- |
| C-H | [CH2]S(=O)(=O)OC[N+](=O)[O-] + hydrogen atom, [H] | 440 |
| C-H | CS(=O)(=O)O[CH][N+](=O)[O-] + hydrogen atom, [H] | 414 |
| C-O | CS([O])(=O)=O + [CH2][N+](=O)[O-] | 357 |
| C-S | methyl radical, [CH3] + O=[N+]([O-])CO[S](=O)=O | 335 |
| O-S | C[S](=O)=O + [O]C[N+](=O)[O-] | 333 |
| C-N | [CH2]OS(C)(=O)=O + O=[N+][O-] | 247 |

## N#Cc1cc2ccc(Br)cc2o1

| bond | radicals formed | enthalpy of homolysis (kJ/mol) |
| --- | --- | --- |
| C-C | [C]#N + Brc1ccc2c[c]oc2c1 | 574 |
| C-H | N#Cc1[c]c2ccc(Br)cc2o1 + hydrogen atom, [H] | 508 |
| C-H | N#Cc1cc2ccc(Br)[c]c2o1 + hydrogen atom, [H] | 489 |
| C-H | N#Cc1cc2c[c]c(Br)cc2o1 + hydrogen atom, [H] | 480 |
| C-H | N#Cc1cc2[c]cc(Br)cc2o1 + hydrogen atom, [H] | 478 |
| C-Br | N#Cc1cc2cc[c]cc2o1 + bromine atom, [Br] | 341 |

## C=C([SiH3])C=CF

| bond | radicals formed | enthalpy of homolysis (kJ/mol) |
| --- | --- | --- |
| C-F | [CH]=CC(=C)[SiH3] + fluorine atom, [F] | 516 |
| C-H | C=C([SiH3])C=[C]F + hydrogen atom, [H] | 472 |
| C-C | C=[C][SiH3] + [CH]=CF | 462 |
| C-H | [CH]=C([SiH3])C=CF + hydrogen atom, [H] | 456 |
| C-H | C=C([SiH3])[C]=CF + hydrogen atom, [H] | 438 |
| Si-H | C=C([SiH2])C=CF + hydrogen atom, [H] | 382 |
| C-Si | C=[C]C=CF + [SiH3] | 368 |

## CSc1cccc(C=CCC(F)(F)F)c1

| bond | radicals formed | enthalpy of homolysis (kJ/mol) |
| --- | --- | --- |
| C-F | CSc1cccc(C=CC[C](F)F)c1 + fluorine atom, [F] | 535 |
| C-C | CSc1c[c]ccc1 + [CH]=CCC(F)(F)F | 490 |
| C-H | CSc1cc[c]c(C=CCC(F)(F)F)c1 + hydrogen atom, [H] | 473 |
| C-H | CSc1[c]ccc(C=CCC(F)(F)F)c1 + hydrogen atom, [H] | 471 |
| C-H | CSc1c[c]cc(C=CCC(F)(F)F)c1 + hydrogen atom, [H] | 471 |
| C-H | CSc1[c]c(C=CCC(F)(F)F)ccc1 + hydrogen atom, [H] | 467 |
| C-H | CSc1cccc(C=[C]CC(F)(F)F)c1 + hydrogen atom, [H] | 459 |
| C-H | CSc1cccc([C]=CCC(F)(F)F)c1 + hydrogen atom, [H] | 436 |
| C-C | [CH]=Cc1cccc(SC)c1 + [CH2]C(F)(F)F | 434 |
| C-H | [CH2]Sc1cccc(C=CCC(F)(F)F)c1 + hydrogen atom, [H] | 394 |
| C-S | C[S] + FC(F)(F)CC=Cc1c[c]ccc1 | 362 |
| C-H | CSc1cccc(C=C[CH]C(F)(F)F)c1 + hydrogen atom, [H] | 348 |
| C-C | [CH2]C=Cc1cccc(SC)c1 + F[C](F)F | 342 |
| C-S | methyl radical, [CH3] + FC(F)(F)CC=Cc1cccc([S])c1 | 283 |

## O=C(O)COC(=O)c1cccc(CO)c1

| bond | radicals formed | enthalpy of homolysis (kJ/mol) |
| --- | --- | --- |
| C-H | O=C(O)COC(=O)c1[c]c(CO)ccc1 + hydrogen atom, [H] | 480 |
| C-H | O=C(O)COC(=O)c1[c]ccc(CO)c1 + hydrogen atom, [H] | 477 |
| C-H | O=C(O)COC(=O)c1cc[c]c(CO)c1 + hydrogen atom, [H] | 473 |
| C-H | O=C(O)COC(=O)c1c[c]cc(CO)c1 + hydrogen atom, [H] | 473 |
| O-H | [O]C(=O)COC(=O)c1cccc(CO)c1 + hydrogen atom, [H] | 466 |
| C-C | O=[C]OCC(=O)O + OCc1c[c]ccc1 | 457 |
| C-O | O=[C]COC(=O)c1cccc(CO)c1 + hydroxyl radical, [OH] | 457 |
| O-H | [O]Cc1cccc(C(=O)OCC(=O)O)c1 + hydrogen atom, [H] | 440 |
| C-O | [O]CC(=O)O + O=[C]c1cccc(CO)c1 | 424 |
| C-C | O=C(O)COC(=O)c1c[c]ccc1 + [CH2]O | 417 |
| C-H | O=C(O)[CH]OC(=O)c1cccc(CO)c1 + hydrogen atom, [H] | 385 |
| C-C | O=[C]O + [CH2]OC(=O)c1cccc(CO)c1 | 374 |
| C-H | O=C(O)COC(=O)c1cccc([CH]O)c1 + hydrogen atom, [H] | 350 |
| C-O | [CH2]C(=O)O + [O]C(=O)c1cccc(CO)c1 | 346 |
| C-O | [CH2]c1cccc(C(=O)OCC(=O)O)c1 + hydroxyl radical, [OH] | 342 |